**Calculated geometry (isolated molecules, Å, at the energy minimum)**

COc1nnc(CCC(F)(F)F)[nH]1, C6H8F3N3O:

21
COc1nnc(CCC(F)(F)F)[nH]1
C 0.07 1.89 -1.56
H 0.69 -3.73 3.75
N 0.97 0.26 0.55
C -0.54 2.65 -2.69
H 1.97 -2.99 2.75
N 1.21 -0.70 1.55
C 0.22 -1.53 1.49
H -1.77 0.99 -0.90
F -1.77 3.09 -2.39
O -0.00 -2.61 2.23
H -0.86 0.01 -2.04
C 1.01 -2.84 3.22
C -0.76 0.68 -1.18
C -0.13 -0.06 -0.05
F 0.19 3.72 -3.02
H 1.08 1.60 -1.85
H 0.17 2.57 -0.71
F -0.66 1.90 -3.80
H 1.06 -1.99 3.90
H -1.50 -1.69 0.26
N -0.66 -1.20 0.50

Rotational constants (GHz): 3.056, 0.271, 0.261

COc1nnc(CN/C=N/[C@@H]2CC[C@H]3CC[C@H]3C2)[nH]1, C13H21N5O:

40
COc1nnc(CN/C=N/[C@@H]2CC[C@H]3CC[C@H]3C2)[nH]1
N 0.81 -1.75 2.78
N -0.32 0.84 4.82
C -0.36 -1.27 3.49
H 0.58 1.60 -3.06
N -0.54 1.09 2.64
C -0.64 -1.82 -1.43
C -0.61 -1.68 -2.94
C -0.41 0.21 3.68
H -1.24 -1.60 2.93
C 0.36 -0.92 -0.71
H 1.52 -2.12 -3.25
H 1.64 -1.93 3.32
H -0.48 -2.86 -1.14
H -0.69 5.42 2.59
C -0.52 2.30 3.25
N 0.10 -0.96 0.72
H -1.26 0.30 -3.80
H -1.64 -1.54 -1.06
H 0.49 -3.19 -4.21
H -1.42 4.61 4.01
O -0.62 3.41 2.52
H 1.91 -1.94 1.05
H -0.55 0.83 1.67
H 1.61 0.20 -2.83
H 1.24 -0.49 -5.13
C 0.36 -0.98 -4.72
C 0.58 -2.20 -3.78
C 0.59 0.57 -2.71
H 0.91 1.15 -0.65
H -0.32 -1.23 -5.53
C -0.59 4.61 3.30
H 0.34 4.68 3.85
C 0.97 -1.54 1.45
H 1.38 -1.28 -0.92
N -0.40 2.20 4.54
C 0.25 0.51 -1.22
H -0.78 0.86 -1.05
H -0.38 -1.73 4.48
C -0.36 -0.27 -3.55
H -1.53 -2.09 -3.36

Rotational constants (GHz): 0.691, 0.176, 0.146